Computed conformers (isolated molecules, atoms numbered as in the SMILES, hydrogens last, from a machine-learned potential, ±0.4 kJ/mol):

C=C[C@@H]1NCC[C@@H](C(=O)N[C@H]2CS[C@@H]3[C@@H]2CNC[C@H]3C(C)C)O1

conformer: shape | energy above the lowest (kJ/mol)
- 1: C1-C2-C3-N4 122°; C6-C7-C8-O9 -30°; C7-C8-N10-C11 179°; C8-N10-C11-C12 140°; C18-C19-C20-C21 -155°; C2 on C3 equatorial; C8 on C7 axial; S13 on C14 equatorial; C11 on C15 equatorial; C20 on C19 equatorial | 0.00
- 2: C1-C2-C3-N4 -19°; C6-C7-C8-O9 -23°; C7-C8-N10-C11 176°; C8-N10-C11-C12 144°; C18-C19-C20-C21 65° | 6.81
- 3: C1-C2-C3-N4 120°; C6-C7-C8-O9 -3°; C7-C8-N10-C11 11°; C8-N10-C11-C12 95°; C18-C19-C20-C21 -155°; C2 on C3 equatorial; C8 on C7 axial; S13 on C14 equatorial; C11 on C15 equatorial; C20 on C19 equatorial | 17.86
- 4: C1-C2-C3-N4 -125°; C6-C7-C8-O9 -19°; C7-C8-N10-C11 -178°; C8-N10-C11-C12 86°; C18-C19-C20-C21 -56° | 20.79
- 5: C1-C2-C3-N4 124°; C6-C7-C8-O9 62°; C7-C8-N10-C11 179°; C8-N10-C11-C12 145°; C18-C19-C20-C21 -156°; C2 on C3 equatorial; C8 on C7 axial; S13 on C14 equatorial; C11 on C15 equatorial; C20 on C19 equatorial | 21.17

C=C[C@@H]1NCC[C@@H](C(=O)N[C@H]2CS[C@H]3[C@H]2CNC[C@@H]3C(C)C)O1

- 1: C1-C2-C3-N4 -18°; C6-C7-C8-O9 -62°; C7-C8-N10-C11 -179°; C8-N10-C11-C12 149°; C18-C19-C20-C21 154° | 0.00
- 2: C1-C2-C3-N4 150°; C6-C7-C8-O9 75°; C7-C8-N10-C11 174°; C8-N10-C11-C12 158°; C18-C19-C20-C21 -61°; C2 on C3 axial; C8 on C7 equatorial; S13 on C14 equatorial; C11 on C15 equatorial; C20 on C19 equatorial | 1.70
- 3: C1-C2-C3-N4 -18°; C6-C7-C8-O9 -62°; C7-C8-N10-C11 -177°; C8-N10-C11-C12 144°; C18-C19-C20-C21 71° | 12.94
- 4: C1-C2-C3-N4 -118°; C6-C7-C8-O9 -60°; C7-C8-N10-C11 -177°; C8-N10-C11-C12 146°; C18-C19-C20-C21 71° | 14.49
- 5: C1-C2-C3-N4 10°; C6-C7-C8-O9 -35°; C7-C8-N10-C11 -171°; C8-N10-C11-C12 72°; C18-C19-C20-C21 -171°; hydrogen bond N10-H···O23 2.11 Å | 18.45

C=C[C@@H]1NCC[C@@H](C(C)=O)C[C@H]2CSC[C@@H](O)[C@@H]21

- 1: C1-C2-C3-N4 -3°; C6-C7-C8-C9 -167°; C15-C16-O17-H40 -176°; C11 on C12 equatorial; O17 on C16 equatorial; C3 on C18 equatorial | 0.00
- 2: C1-C2-C3-N4 -12°; C6-C7-C8-C9 -84°; C15-C16-O17-H40 -63°; C11 on C12 equatorial; O17 on C16 equatorial; C3 on C18 equatorial | 6.11
- 3: C1-C2-C3-N4 -10°; C6-C7-C8-C9 61°; C15-C16-O17-H40 54° | 8.85
- 4: C1-C2-C3-N4 -109°; C6-C7-C8-C9 71°; C15-C16-O17-H40 -49° | 9.91
- 5: C1-C2-C3-N4 -12°; C6-C7-C8-C9 -164°; C15-C16-O17-H40 64°; C11 on C12 equatorial; O17 on C16 equatorial; C3 on C18 equatorial | 10.92

C=C[C@@H]1NCC[C@@]1(C(C)=O)C(=O)Nc1nc(C(=O)O)no1

- 1: C1-C2-C3-N4 -6°; C6-C7-C8-C9 -37°; C6-C7-C11-O12 114°; C7-C11-N13-C14 -10°; C11-N13-C14-N15 14° | 0.00
- 2: C1-C2-C3-N4 -134°; C6-C7-C8-C9 -40°; C6-C7-C11-O12 25°; C7-C11-N13-C14 -171°; C11-N13-C14-N15 14°; hydrogen bond N13-H···O10 1.79 Å | 6.25
- 3: C1-C2-C3-N4 1°; C6-C7-C8-C9 152°; C6-C7-C11-O12 134°; C7-C11-N13-C14 -178°; C11-N13-C14-N15 -177°; hydrogen bond O19-H···N20 2.13 Å | 12.65
- 4: C1-C2-C3-N4 1°; C6-C7-C8-C9 152°; C6-C7-C11-O12 133°; C7-C11-N13-C14 -177°; C11-N13-C14-N15 1°; hydrogen bond O19-H···N15 2.09 Å | 14.37
- 5: C1-C2-C3-N4 -120°; C6-C7-C8-C9 167°; C6-C7-C11-O12 133°; C7-C11-N13-C14 -177°; C11-N13-C14-N15 -176° | 15.75